Distorted molecules, calculated positions (Å) and forces (eV/Å, ±0.009). Atoms in the order of the SMILES, hydrogens last

**CN(C)CC(O)(O)c1ccco1**

Energy above the relaxed shape: 2.493 eV

atom x y z Fx Fy Fz
C1 -1.400 -2.575 -0.897 0.337 1.921 0.079
N2 -1.520 -1.116 -0.733 2.084 1.175 0.747
C3 -2.795 -0.728 -0.235 -1.187 0.552 0.701
C4 -0.434 -0.557 0.151 0.373 -5.364 2.058
C5 0.075 0.751 -0.169 -1.354 2.278 -3.912
O6 -0.825 1.684 0.319 -1.655 -3.300 2.116
O7 0.087 0.887 -1.672 4.053 2.983 3.529
C8 1.413 1.022 0.300 3.573 1.411 0.781
C9 2.661 1.413 -0.272 -2.361 -1.499 6.463
C10 3.556 1.560 0.920 -3.261 -0.247 -0.527
C11 2.659 1.337 2.048 10.687 2.898 0.357
O12 1.522 1.072 1.763 -7.363 -2.076 -4.539
H13 -1.567 -3.065 0.047 0.109 -0.612 0.355
H14 -2.148 -2.809 -1.604 -0.906 -0.724 -0.620
H15 -0.441 -2.772 -1.359 0.191 -0.314 0.268
H16 -3.049 -1.271 0.717 0.094 0.579 -0.473
H17 -3.541 -0.985 -0.970 -0.420 -0.261 -0.220
H18 -2.884 0.382 -0.105 0.361 -1.076 0.135
H19 0.469 -1.292 0.020 -1.564 1.280 0.256
H20 -0.680 -0.614 1.323 0.247 0.146 -2.365
H21 -0.679 2.509 -0.002 1.056 3.568 -1.620
H22 -0.534 0.320 -1.975 -3.300 -3.057 -1.259
H23 2.815 1.461 -1.275 0.626 0.198 -2.491
H24 4.571 1.899 0.773 -0.045 -0.151 0.831
H25 2.951 1.477 3.102 -0.379 -0.308 -0.651

**COC/C=N\CC(C)=O**

Energy above the relaxed shape: 6.281 eV

atom x y z Fx Fy Fz
C1 -1.799 2.898 -1.102 -0.154 -9.225 -12.521
O2 -0.587 2.193 -1.317 -2.694 3.685 -1.488
C3 -0.534 1.347 -0.323 7.171 -0.862 3.974
C4 0.943 0.872 -0.493 4.278 -4.887 -0.344
N5 1.679 -0.202 0.109 -3.448 5.599 -2.963
C6 0.960 -0.664 1.223 -0.479 -0.339 2.467
C7 0.227 -2.102 0.816 6.568 4.960 1.678
C8 1.174 -3.121 0.410 -8.450 -4.374 4.184
O9 -0.893 -1.886 0.877 -6.899 -1.935 -0.637
H10 -2.702 1.924 -1.221 1.954 2.266 0.437
H11 -2.165 3.388 -1.936 0.294 1.713 -1.459
H12 -2.074 3.177 -0.315 -2.560 4.826 12.159
H13 -0.495 1.749 0.713 -0.657 0.637 -0.405
H14 -1.022 0.467 -0.215 -2.887 -2.494 -0.782
H15 1.473 1.181 -1.466 -1.037 -0.006 1.625
H16 1.691 -0.709 2.056 -0.306 -0.561 -0.181
H17 0.121 0.063 1.640 1.371 -1.696 -0.982
H18 1.865 -2.810 -0.072 7.786 4.737 -7.031
H19 1.780 -3.433 1.186 0.318 -1.122 2.522
H20 0.679 -3.923 -0.083 -0.171 -0.922 -0.252